A distorted molecule, computed positions (Å), relaxed positions (Å), forces (meV/Å, ±9) and work on the way back, half of force times distance (meV). Atoms in the order of the SMILES, hydrogens last

NCCC(=O)/C=C(\O)C1CC1:

atom  x (Å)   y (Å)   z (Å)   x0 (Å)  y0 (Å)  z0 (Å)  Fx (meV/Å)  Fy (meV/Å)  Fz (meV/Å)  work (meV)
N1    0.424   -2.190  4.188   0.423   -2.200  4.140   1823        -760        -3289       82
C2    -0.158  -1.990  2.901   -0.291  -1.973  2.883   -4906       620         -160        333
C3    0.446   -0.907  2.093   0.443   -0.922  2.075   2223        1056        -14         -11
C4    -0.183  -0.678  0.722   -0.172  -0.657  0.726   6860        5945        2879        106
O5    -1.090  -1.278  0.392   -1.125  -1.350  0.329   -7240       -5429       -2811       411
C6    0.355   0.455   -0.106  0.385   0.399   -0.078  1119        -2315       4324        142
C7    -0.113  0.642   -1.297  -0.112  0.663   -1.322  -600        1979        -3888       69
O8    -1.129  -0.065  -1.814  -1.121  -0.029  -1.835  114         -1001       1369        -32
C9    0.465   1.732   -2.178  0.420   1.716   -2.192  -2304       -1134       -1155       69
C10   0.469   1.500   -3.679  0.455   1.472   -3.685  488         -233        -683        2
C11   -0.541  2.514   -3.107  -0.528  2.440   -3.121  1442        -6571       1044        245
H12   0.378   -1.458  4.782   0.343   -1.388  4.738   -326        2762        1972        59
H13   0.082   -2.980  4.592   0.003   -2.968  4.646   -985        -2368       1389        62
H14   -0.275  -2.924  2.332   -0.305  -2.906  2.324   734         208         243         -10
H15   -1.336  -1.681  2.941   -1.332  -1.668  3.013   2146        -602        276         10
H16   0.515   0.103   2.642   0.492   0.025   2.623   -155        -1504       -719        67
H17   1.493   -1.255  1.933   1.481   -1.231  1.924   -250        716         -124        11
H18   1.201   0.950   0.329   1.210   0.983   0.298   162         462         -288        13
H19   -1.323  -0.763  -1.048  -1.368  -0.697  -1.137  6           1250        -1493       108
H20   1.268   2.261   -1.748  1.228   2.287   -1.764  686         539         359         -10
H21   1.400   1.852   -4.261  1.311   1.857   -4.217  -1782       -508        1007        100
H22   0.010   0.534   -4.035  0.076   0.520   -4.021  766         1213        473         20
H23   -0.291  3.437   -3.270  -0.354  3.495   -3.263  639         5193        -736        128
H24   -1.515  2.087   -3.080  -1.561  2.131   -3.084  -663        483         28          26

Sum of the work: 2000 meV. Energy above the relaxed shape: 1955 meV